Bonds broken and formed (calculated, isolated molecules, 298.15 K, bond dissociation enthalpies in kJ/mol, ±2 kJ/mol):

N#Cc1ccc(CC(=O)CO)cc1 + [H][H] -> CC(=O)CO + N#Cc1ccccc1
Broken: C-C in N#Cc1ccc(CC(=O)CO)cc1 404.1, H-H in [H][H] 435.4
Formed: C-H in CC(=O)CO 403.4, C-H in N#Cc1ccccc1 473.4
ΔH = 839.5 - 876.8 = -37.3 kJ/mol

NC(=O)CC(=O)CC(F)(F)F + C -> CCC(F)(F)F + NC(=O)CC=O
Broken: C-C in NC(=O)CC(=O)CC(F)(F)F 350.2, C-H in C 438.0
Formed: C-C in CCC(F)(F)F 392.8, C-H in NC(=O)CC=O 377.2
ΔH = 788.2 - 770.0 = 18.2 kJ/mol

NC(=O)CC(=O)CC1CCC1 + OO -> NC(=O)CC(=O)O + OCC1CCC1
Broken: C-C in NC(=O)CC(=O)CC1CCC1 355.4, O-O in OO 209.5
Formed: C-O in NC(=O)CC(=O)O 461.2, C-O in OCC1CCC1 389.5
ΔH = 564.9 - 850.7 = -285.8 kJ/mol

NC(=O)CC(=O)CCc1ccccc1 + O -> NC(=O)CC(=O)O + CCc1ccccc1
Broken: C-C in NC(=O)CC(=O)CCc1ccccc1 364.1, O-H in O 496.4
Formed: C-O in NC(=O)CC(=O)O 461.2, C-H in CCc1ccccc1 425.8
ΔH = 860.5 - 887.0 = -26.5 kJ/mol

NC(=O)CC(=O)COS(=O)(=O)O + [H][H] -> NC=O + CC(=O)COS(=O)(=O)O
Broken: C-C in NC(=O)CC(=O)COS(=O)(=O)O 356.6, H-H in [H][H] 435.4
Formed: C-H in NC=O 392.6, C-H in CC(=O)COS(=O)(=O)O 404.7
ΔH = 792.0 - 797.3 = -5.3 kJ/mol

NC(=O)CC(=O)C[N+](=O)[O-] + [H][H] -> O=CCC(=O)C[N+](=O)[O-] + N
Broken: C-N in NC(=O)CC(=O)C[N+](=O)[O-] 421.8, H-H in [H][H] 435.4
Formed: C-H in O=CCC(=O)C[N+](=O)[O-] 377.4, N-H in N 448.6
ΔH = 857.2 - 826.0 = 31.2 kJ/mol

NC(=O)CC(=O)Cc1ccc(N)cc1 + ClCl -> NC(=O)Cl + Nc1ccc(CC(=O)CCl)cc1
Broken: C-C in NC(=O)CC(=O)Cc1ccc(N)cc1 346.7, Cl-Cl in ClCl 242.0
Formed: C-Cl in NC(=O)Cl 353.2, C-Cl in Nc1ccc(CC(=O)CCl)cc1 321.0
ΔH = 588.7 - 674.2 = -85.5 kJ/mol

NCC(=O)CC=O + O -> NCC(=O)O + CC=O
Broken: C-C in NCC(=O)CC=O 313.3, O-H in O 496.4
Formed: C-O in NCC(=O)O 455.2, C-H in CC=O 398.6
ΔH = 809.7 - 853.8 = -44.1 kJ/mol